Calculated positions (Å), relaxed molecules. Atoms in the order of the SMILES, hydrogens last

C=C[C@@H](O)N/C=C\P(C)C

24
C=C[C@@H](O)N/C=C\P(C)C
C 2.940 -2.167 1.841
C 1.977 -2.200 0.924
C 1.222 -0.989 0.458
O 1.734 0.159 1.080
N 1.284 -0.954 -0.984
C 0.511 -0.154 -1.787
C -0.526 0.660 -1.489
P -1.142 1.159 0.126
C -1.808 2.812 -0.304
C -2.722 0.230 0.252
H 3.452 -3.072 2.136
H 3.223 -1.236 2.308
H 1.687 -3.131 0.453
H 0.164 -1.103 0.719
H 1.000 0.792 1.116
H 2.170 -1.223 -1.375
H 0.780 -0.256 -2.831
H -1.008 1.110 -2.351
H -0.984 3.491 -0.517
H -2.368 3.207 0.543
H -2.465 2.762 -1.173
H -2.511 -0.832 0.371
H -3.276 0.570 1.127
H -3.336 0.369 -0.638

Angles: C1–C2–C3 124°, C2–C3–O4 110°, C2–C3–N5 108°, O4–C3–N5 114°, C3–N5–C6 125°, N5–C6–C7 131°, C6–C7–P8 129°, C7–P8–C9 99°, C7–P8–C10 102°, C9–P8–C10 99°

C3 [C@@H]: H14, O4, N5 clockwise seen from C2
C6=C7 Z: N5 and P8 on the same side

N#CC/N=C\C=C\Cl

13
N#CC/N=C\C=C\Cl
N 0.755 1.466 2.484
C 1.110 1.322 1.393
C 1.529 1.116 0.002
N 1.563 -0.302 -0.364
C 0.448 -0.918 -0.462
C -0.898 -0.400 -0.239
C -1.946 -1.205 -0.436
Cl -3.566 -0.704 -0.207
H 2.531 1.520 -0.115
H 0.862 1.688 -0.647
H 0.511 -1.965 -0.750
H -1.056 0.616 0.094
H -1.843 -2.234 -0.754

Angles: N1–C2–C3 178°, C2–C3–N4 112°, C3–N4–C5 118°, N4–C5–C6 128°, C5–C6–C7 119°, C6–C7–Cl8 123°

N4=C5 Z: C3 and C6 on the same side
C6=C7 E: C5 and Cl8 on opposite sides